Calculated positions (Å), molecules relaxed and distorted. Atoms in the order of the SMILES, hydrogens last

CC(=O)c1ccc(S(C)(=O)=O)[nH]1

Relaxed:
{"atoms": ["C", "C", "O", "C", "C", "C", "C", "S", "C", "O", "O", "N", "H", "H", "H", "H", "H", "H", "H", "H", "H"],
 "positions": [[-1.02, 3.56, 0.43], [0.06, 2.53, 0.51], [1.16, 2.75, 0.99], [-0.23, 1.19, -0.02], [-1.37, 0.64, -0.61], [-1.06, -0.69, -0.96], [0.25, -0.9, -0.57], [1.24, -2.33, -0.67], [0.81, -3.25, 0.78], [2.59, -1.89, -0.52], [0.81, -3.09, -1.8], [0.73, 0.23, 0.0], [-1.94, 3.2, 0.89], [-0.69, 4.47, 0.93], [-1.24, 3.78, -0.62], [-2.3, 1.16, -0.78], [-1.7, -1.41, -1.44], [1.04, -2.65, 1.66], [1.43, -4.15, 0.76], [-0.24, -3.51, 0.74], [1.68, 0.38, 0.31]]}

0.47 eV higher:
{"atoms": ["C", "C", "O", "C", "C", "C", "C", "S", "C", "O", "O", "N", "H", "H", "H", "H", "H", "H", "H", "H", "H"],
 "positions": [[-1.02, 3.56, 0.43], [0.06, 2.53, 0.51], [1.16, 2.75, 0.99], [-0.23, 1.19, -0.02], [-1.37, 0.64, -0.61], [-1.06, -0.69, -0.96], [0.2, -1.02, -0.62], [1.24, -2.33, -0.67], [0.81, -3.25, 0.78], [2.59, -1.89, -0.52], [0.81, -3.09, -1.8], [0.73, 0.23, 0.0], [-1.94, 3.2, 0.89], [-0.69, 4.47, 0.93], [-1.24, 3.78, -0.62], [-2.3, 1.16, -0.78], [-1.7, -1.41, -1.44], [1.04, -2.65, 1.66], [1.43, -4.15, 0.76], [-0.24, -3.51, 0.74], [1.68, 0.38, 0.31]]}

CC(=O)[C@@H](C#N)CC(N)=O

4.62 eV higher:
{"atoms": ["C", "C", "O", "C", "C", "N", "C", "C", "N", "O", "H", "H", "H", "H", "H", "H", "H", "H"],
 "positions": [[-1.87, 1.59, -0.59], [-1.21, 0.48, -0.13], [-1.51, -0.76, -0.53], [0.14, 0.62, 0.53], [-0.09, 1.04, 1.89], [-0.41, 1.47, 3.03], [0.83, -0.53, 0.63], [1.28, -1.02, -0.72], [1.74, -2.25, -1.06], [1.56, -0.13, -1.54], [-1.96, 2.36, 0.25], [-1.37, 2.15, -1.32], [-2.95, 1.36, -1.03], [0.73, 1.47, 0.01], [0.38, -1.37, 1.04], [1.74, -0.49, 1.46], [1.99, -2.51, -1.85], [1.32, -2.97, -0.23]]}

Relaxed:
{"atoms": ["C", "C", "O", "C", "C", "N", "C", "C", "N", "O", "H", "H", "H", "H", "H", "H", "H", "H"],
 "positions": [[-1.96, 1.64, -0.53], [-1.2, 0.4, -0.18], [-1.55, -0.71, -0.5], [0.11, 0.6, 0.61], [-0.22, 1.09, 1.96], [-0.5, 1.46, 3.01], [0.92, -0.68, 0.65], [1.4, -1.0, -0.75], [1.72, -2.3, -0.97], [1.54, -0.13, -1.59], [-2.09, 2.28, 0.34], [-1.39, 2.2, -1.27], [-2.93, 1.38, -0.95], [0.68, 1.38, 0.1], [0.32, -1.49, 1.06], [1.8, -0.54, 1.29], [1.96, -2.56, -1.91], [1.39, -3.01, -0.35]]}